## Geometry, calculated (isolated molecules, Å, at the energy minimum)

### CC(=O)O/C=C\OCc1ccc(Cl)cc1, C11H11ClO3

Rotational constants (GHz): 1.043, 0.196, 0.176

26
CC(=O)O/C=C\OCc1ccc(Cl)cc1 C11H11ClO3
H -2.808 0.663 0.211
C 0.709 -1.518 1.540
C 0.439 3.474 -1.841
C -1.830 0.836 0.656
C -1.020 3.130 0.024
C 0.473 2.107 -2.085
H 0.122 0.406 2.110
O 0.416 -2.630 0.778
C 0.826 -4.802 0.001
H -0.307 5.062 -0.613
H -1.590 3.531 0.852
H 0.528 -4.448 -0.982
O -1.255 -0.454 0.788
H -0.231 0.187 -1.440
H 1.613 -5.542 -0.079
H 1.064 1.722 -2.903
H -0.049 -5.246 0.473
O 2.308 -3.633 1.496
Cl 1.345 4.542 -2.858
C -0.108 -0.469 1.517
H -1.980 1.284 1.643
C -0.256 1.254 -1.266
C -1.010 1.758 -0.209
H 1.601 -1.557 2.140
C 1.302 -3.658 0.841
C -0.303 3.997 -0.792

### CC(=O)O/C=C/OCc1ccc(N)cc1, C11H13NO3

Rotational constants (GHz): 2.679, 0.169, 0.168

28
CC(=O)O/C=C/OCc1ccc(N)cc1 C11H13NO3
C -0.591 1.867 1.710
C 0.831 -1.834 -3.340
H 0.509 -0.497 0.994
O 0.843 3.172 3.525
C 0.790 -3.185 -2.985
H 0.576 -4.566 -1.355
C -0.320 3.451 3.403
C 0.446 -2.530 -0.687
H 0.293 -2.809 0.348
H -1.887 4.015 4.724
O -1.148 2.855 2.515
H -1.486 5.226 3.516
O -1.074 0.312 -0.053
H 0.601 -5.069 -3.714
C 0.680 -0.852 -2.374
H 0.769 -3.900 -4.884
C 0.288 -0.118 -0.008
C 0.485 -1.183 -1.035
H 0.709 0.190 -2.665
H 0.934 0.743 -0.202
C -1.401 1.288 0.823
C 0.600 -3.523 -1.645
H 0.986 -1.559 -4.375
H 0.451 1.661 1.880
H -0.386 4.958 4.892
H -2.438 1.580 0.743
N 1.002 -4.176 -3.945
C -1.063 4.485 4.192

### CC(=O)O/C=C\OCc1ccc(N)cc1, C11H13NO3

Rotational constants (GHz): 1.407, 0.214, 0.205

28
CC(=O)O/C=C\OCc1ccc(N)cc1 C11H13NO3
C 1.730 1.710 3.781
C -0.051 -0.343 -1.819
N -3.596 -2.491 -2.538
C 1.800 3.174 4.086
H 1.282 -1.076 0.384
C 1.502 0.210 2.012
C -2.419 -1.796 -2.265
H -3.505 -3.493 -2.510
O 1.293 0.927 -0.223
H -1.121 -3.390 -2.882
H 0.860 3.646 3.807
C -2.467 -0.480 -1.791
C -0.009 -1.652 -2.286
C -1.299 0.232 -1.574
C -1.175 -2.374 -2.514
H 1.554 -0.557 2.764
H 1.248 1.333 -2.179
H -3.427 -0.019 -1.597
H 2.083 -0.177 -1.789
H 2.588 3.636 3.495
C 1.206 0.436 -1.564
H -4.396 -2.179 -2.014
O 1.583 1.519 2.446
H 1.987 3.314 5.144
O 1.791 0.817 4.582
H 0.949 -2.121 -2.476
H -1.352 1.244 -1.195
C 1.361 -0.049 0.715